**Vibrations (calculated, gas phase, harmonic)**

CC(=O)N[C@@H]1CC(=O)N(CO)C1, C7H12N2O3

Vibrational wavenumbers, cm⁻¹: 34, 45, 55, 61, 78, 136, 149, 204, 300, 321, 382, 412, 447, 465, 479, 530, 584, 609, 648, 708, 726, 814, 909, 918, 943, 972, 1012, 1026, 1055, 1060, 1072, 1095, 1139, 1189, 1213, 1250, 1254, 1283, 1291, 1331, 1356, 1382, 1409, 1414, 1426, 1451, 1462, 1480, 1495, 1503, 1532, 1544, 1748, 1772, 3034, 3058, 3067, 3078, 3101, 3134, 3142, 3142, 3148, 3152, 3638, 3806
Zero-point energy: 125.3 kcal/mol
Entropy at 298.15 K (vibrations below 60 cm^-1 counted as 60): 471.3 J/(mol K)
Rotational constants (GHz): 2.174, 0.476, 0.454

CC(C)c1nc(N(N)B(O)O/C=N/O)c(C(F)F)o1, C8H13BF2N4O4

Vibrational wavenumbers, cm⁻¹: 23, 25, 42, 51, 60, 81, 86, 110, 113, 145, 152, 182, 215, 228, 234, 241, 264, 271, 306, 316, 326, 356, 372, 373, 400, 458, 489, 521, 552, 588, 613, 657, 683, 707, 720, 758, 804, 826, 903, 923, 941, 947, 983, 1007, 1026, 1034, 1074, 1090, 1117, 1127, 1152, 1196, 1199, 1224, 1234, 1256, 1293, 1299, 1339, 1348, 1367, 1391, 1404, 1417, 1428, 1429, 1442, 1470, 1485, 1497, 1498, 1510, 1520, 1617, 1676, 1717, 1728, 3038, 3044, 3048, 3120, 3127, 3134, 3137, 3180, 3184, 3486, 3561, 3577, 3858
Zero-point energy: 151.7 kcal/mol
Entropy at 298.15 K (vibrations below 60 cm^-1 counted as 60): 616.4 J/(mol K)
Rotational constants (GHz): 0.527, 0.186, 0.143

CC(C)(C)CN(C=O)Cc1cccs1, C11H17NOS

Vibrational wavenumbers, cm⁻¹: 20, 40, 46, 66, 96, 139, 209, 231, 235, 260, 284, 305, 313, 320, 353, 384, 391, 411, 437, 488, 516, 574, 648, 690, 714, 723, 757, 765, 836, 871, 885, 913, 914, 937, 954, 957, 961, 983, 1029, 1054, 1061, 1068, 1098, 1161, 1200, 1222, 1252, 1268, 1298, 1304, 1337, 1373, 1394, 1400, 1401, 1404, 1424, 1433, 1458, 1478, 1479, 1488, 1489, 1495, 1497, 1514, 1516, 1528, 1577, 1740, 2989, 3023, 3024, 3025, 3030, 3073, 3083, 3097, 3100, 3102, 3108, 3109, 3112, 3138, 3200, 3222, 3252
Zero-point energy: 165.5 kcal/mol
Entropy at 298.15 K (vibrations below 60 cm^-1 counted as 60): 510.0 J/(mol K)
Rotational constants (GHz): 1.029, 0.376, 0.310

CS[C@@H]1CCCN1, C5H11NS

Vibrational wavenumbers, cm⁻¹: 55, 74, 139, 161, 196, 338, 357, 613, 653, 743, 747, 789, 861, 922, 929, 950, 964, 977, 999, 1083, 1097, 1147, 1206, 1236, 1246, 1279, 1294, 1314, 1334, 1357, 1382, 1450, 1477, 1487, 1490, 1508, 1537, 3015, 3040, 3058, 3070, 3082, 3092, 3116, 3123, 3134, 3144, 3550
Zero-point energy: 99.8 kcal/mol
Entropy at 298.15 K (vibrations below 60 cm^-1 counted as 60): 374.2 J/(mol K)
Rotational constants (GHz): 4.168, 1.544, 1.388

NC(=O)c1cocn1, C4H4N2O2

Vibrational wavenumbers, cm⁻¹: 85, 191, 194, 258, 399, 509, 585, 627, 669, 671, 773, 829, 866, 929, 979, 1091, 1100, 1146, 1206, 1256, 1346, 1401, 1558, 1605, 1651, 1766, 3288, 3316, 3605, 3750
Zero-point energy: 53.8 kcal/mol
Entropy at 298.15 K (vibrations below 60 cm^-1 counted as 60): 343.2 J/(mol K)
Rotational constants (GHz): 5.287, 1.631, 1.246